## Electron affinities of radicals (calculated, gas phase, 298.15 K, ±0.5 kcal/mol)

radical: anion; electron affinity (kcal/mol)
CSC1=NC(C=O)=C[N]1: CSc1nc(C=O)c[n-]1; 71.2
CC(C)c1cnc(C[NH])cn1: CC(C)c1cnc(C[NH-])cn1; 29.5